# Bond lengths and angles, computed (gas phase, atoms numbered as in the SMILES, hydrogens last)

## C[C@H]1C[C@H]1/C=C\F

bond	length (Å)
C1-C2	1.504
C2-C3	1.497
C3-C4	1.513
C4-C5	1.470
C5=C6	1.327
C6-F7	1.347
C4-C2	1.514

angle	value (degrees)
C1-C2-C3	120.4
C1-C2-C4	121.5
C3-C2-C4	60.3
C2-C3-C4	60.4
C3-C4-C5	119.9
C3-C4-C2	59.3
C5-C4-C2	121.0
C4-C5-C6	124.6
C5-C6-F7	121.7

## C[C@H]1C[C@@H]1/C=C\F

bond	length (Å)
C1-C2	1.503
C2-C3	1.496
C3-C4	1.513
C4-C5	1.469
C5=C6	1.326
C6-F7	1.348
C4-C2	1.509

angle	value (degrees)
C1-C2-C3	119.7
C1-C2-C4	119.1
C3-C2-C4	60.5
C2-C3-C4	60.2
C3-C4-C5	119.0
C3-C4-C2	59.4
C5-C4-C2	119.6
C4-C5-C6	125.2
C5-C6-F7	121.5

## O=C(N[C@H]1CC[C@@H]2COc3n[nH]nc3S[C@@H]2N1)[C@H]1CCNCO1

bond	length (Å)
O1=C2	1.219
C2-N3	1.361
N3-C4	1.440
C4-C5	1.520
C5-C6	1.525
C6-C7	1.523
C7-C8	1.520
C8-O9	1.432
O9-C10	1.342
C10:N11	1.326
N11:N12	1.327
N12:N13	1.323
N13:C14	1.336
C14-S15	1.738
S15-C16	1.868
C16-N17	1.442
C2-C18	1.520
C18-C19	1.528
C19-C20	1.527
C20-N21	1.460
N21-C22	1.428
C22-O23	1.434
N17-C4	1.466
O23-C18	1.420
C16-C7	1.530
C14:C10	1.406

angle	value (degrees)
O1-C2-N3	121.2
O1-C2-C18	119.2
N3-C2-C18	119.5
C2-N3-C4	129.7
N3-C4-C5	109.8
N3-C4-N17	109.8
C5-C4-N17	109.4
C4-C5-C6	111.2
C5-C6-C7	110.1
C6-C7-C8	113.3
C6-C7-C16	110.9
C8-C7-C16	116.6
C7-C8-O9	115.6
C8-O9-C10	113.8

## F[C@H](C[SiH3])[C@@H]1CO1

bond	length (Å)
F1-C2	1.398
C2-C3	1.508
C3-Si4	1.883
C2-C5	1.500
C5-C6	1.458
C6-O7	1.434
O7-C5	1.428

angle	value (degrees)
F1-C2-C3	109.2
F1-C2-C5	107.2
C3-C2-C5	113.5
C2-C3-Si4	115.5
C2-C5-C6	120.3
C2-C5-O7	113.9
C6-C5-O7	59.6
C5-C6-O7	59.2
C6-O7-C5	61.2

## O=S(=O)(NC1CCCCC1)c1ncns1

bond	length (Å)
O1=S2	1.420
S2=O3	1.425
S2-N4	1.607
N4-C5	1.475
C5-C6	1.522
C6-C7	1.526
C7-C8	1.525
C8-C9	1.525
C9-C10	1.525
S2-C11	1.776
C11:N12	1.308
N12:C13	1.363
C13:N14	1.316
N14:S15	1.642
C10-C5	1.521
S15:C11	1.703

angle	value (degrees)
O1-S2-O3	122.5
O1-S2-N4	107.9
O1-S2-C11	107.5
O3-S2-N4	108.8
O3-S2-C11	104.1
N4-S2-C11	104.7
S2-N4-C5	119.4
N4-C5-C6	109.4
N4-C5-C10	110.8
C6-C5-C10	111.6
C5-C6-C7	110.6
C6-C7-C8	111.3
C7-C8-C9	111.0
C8-C9-C10	111.1

## CS(=O)(=O)C[C@H](CC=O)OC(F)(F)F

bond	length (Å)
C1-S2	1.762
S2=O3	1.431
S2=O4	1.438
S2-C5	1.781
C5-C6	1.523
C6-C7	1.518
C7-C8	1.509
C8=O9	1.208
C6-O10	1.449
O10-C11	1.339
C11-F12	1.337
C11-F13	1.341
C11-F14	1.318

angle	value (degrees)
C1-S2-O3	108.6
C1-S2-O4	108.5
C1-S2-C5	104.7
O3-S2-O4	119.7
O3-S2-C5	106.4
O4-S2-C5	108.0
S2-C5-C6	117.2
C5-C6-C7	114.8
C5-C6-O10	105.5
C7-C6-O10	107.5
C6-C7-C8	112.9
C7-C8-O9	123.4
C6-O10-C11	115.3
O10-C11-F12	112.5